Bond strengths (calculated, gas phase, 298.15 K, from a machine-learned potential, ±1.9 kJ/mol)

**CSN1C=CCC1**

| bond | radicals formed | bond dissociation enthalpy (kJ/mol) |
| --- | --- | --- |
| C-H | CSN1C=[C]CC1 + hydrogen atom ([H]) | 489.2 |
| C-H | CSN1[C]=CCC1 + hydrogen atom ([H]) | 489.0 |
| C-H | [CH2]SN1C=CCC1 + hydrogen atom ([H]) | 394.0 |
| C-H | CSN1[CH]CC=C1 + hydrogen atom ([H]) | 375.6 |
| C-H | CSN1C=C[CH]C1 + hydrogen atom ([H]) | 341.0 |
| C-S | methyl radical ([CH3]) + [S]N1C=CCC1 | 228.9 |
| N-S | C[S] + C1=C[N]CC1 | 191.0 |

**CC(C)C(C)O**

| bond | radicals formed | bond dissociation enthalpy (kJ/mol) |
| --- | --- | --- |
| O-H | CC(C)C(C)[O] + hydrogen atom ([H]) | 442.4 |
| C-H | [CH2]C(C)C(C)O + hydrogen atom ([H]) | 425.3 |
| C-H | [CH2]C(O)C(C)C + hydrogen atom ([H]) | 425.1 |
| C-H | C[C](C)C(C)O + hydrogen atom ([H]) | 403.5 |
| C-O | C[CH]C(C)C + hydroxyl radical ([OH]) | 398.6 |
| C-H | C[C](O)C(C)C + hydrogen atom ([H]) | 394.3 |
| C-C | methyl radical ([CH3]) + C[CH]C(C)O | 368.7 |
| C-C | CC(C)[CH]O + methyl radical ([CH3]) | 362.0 |
| C-C | isopropyl radical (C[CH]C) + C[CH]O | 351.6 |

**CC=CCCC**

| bond | radicals formed | bond dissociation enthalpy (kJ/mol) |
| --- | --- | --- |
| C-H | CC=[C]CCC + hydrogen atom ([H]) | 453.6 |
| C-H | C[C]=CCCC + hydrogen atom ([H]) | 452.9 |
| C-C | methyl radical ([CH3]) + [CH]=CCCC | 424.4 |
| C-H | [CH2]CCC=CC + hydrogen atom ([H]) | 423.8 |
| C-C | [CH]=CC + [CH2]CC | 421.1 |
| C-H | C[CH]CC=CC + hydrogen atom ([H]) | 414.2 |
| C-C | [CH2]CC=CC + methyl radical ([CH3]) | 375.0 |
| C-H | [CH2]C=CCCC + hydrogen atom ([H]) | 364.7 |
| C-H | CC=C[CH]CC + hydrogen atom ([H]) | 357.0 |
| C-C | [CH2]C=CC + ethyl radical ([CH2]C) | 309.2 |

**CC1CCN(F)CC1**

| bond | radicals formed | bond dissociation enthalpy (kJ/mol) |
| --- | --- | --- |
| C-H | [CH2]C1CCN(F)CC1 + hydrogen atom ([H]) | 426.8 |
| C-H | CC1[CH]CN(F)CC1 + hydrogen atom ([H]) | 420.7 |
| C-H | C[C]1CCN(F)CC1 + hydrogen atom ([H]) | 408.0 |
| C-H | CC1C[CH]N(F)CC1 + hydrogen atom ([H]) | 402.5 |
| C-C | methyl radical ([CH3]) + FN1CC[CH]CC1 | 375.1 |
| F-N | CC1CC[N]CC1 + fluorine atom ([F]) | 303.2 |

**COC(=O)CSCCl**

| bond | radicals formed | bond dissociation enthalpy (kJ/mol) |
| --- | --- | --- |
| C-H | [CH2]OC(=O)CSCCl + hydrogen atom ([H]) | 417.8 |
| C-O | methoxy radical (C[O]) + O=[C]CSCCl | 416.3 |
| C-H | COC(=O)CS[CH]Cl + hydrogen atom ([H]) | 393.6 |
| C-H | COC(=O)[CH]SCCl + hydrogen atom ([H]) | 368.9 |
| C-O | methyl radical ([CH3]) + [O]C(=O)CSCCl | 368.0 |
| C-C | CO[C]=O + [CH2]SCCl | 360.9 |
| C-Cl | [CH2]SCC(=O)OC + chlorine atom ([Cl]) | 320.8 |
| C-S | COC(=O)C[S] + [CH2]Cl | 304.6 |
| C-S | [CH2]C(=O)OC + [S]CCl | 294.3 |

**NC(N)C(=O)NCS**

| bond | radicals formed | bond dissociation enthalpy (kJ/mol) |
| --- | --- | --- |
| N-H | NC(N)C(=O)[N]CS + hydrogen atom ([H]) | 466.3 |
| N-H | [NH]C(N)C(=O)NCS + hydrogen atom ([H]) | 421.7 |
| C-N | NC(N)[C]=O + [NH]CS | 417.7 |
| C-N | [NH]C(=O)C(N)N + [CH2]S | 393.1 |
| C-H | NC(N)C(=O)N[CH]S + hydrogen atom ([H]) | 383.7 |
| S-H | NC(N)C(=O)NC[S] + hydrogen atom ([H]) | 369.9 |
| C-C | N[CH]N + O=[C]NCS | 354.1 |
| C-H | N[C](N)C(=O)NCS + hydrogen atom ([H]) | 338.4 |
| C-N | amino radical ([NH2]) + N[CH]C(=O)NCS | 323.8 |
| C-S | [CH2]NC(=O)C(N)N + sulfanyl radical ([SH]) | 286.2 |

**OB(O)n1ncnn1**

| bond | radicals formed | bond dissociation enthalpy (kJ/mol) |
| --- | --- | --- |
| B-O | hydroxyl radical ([OH]) + O[B]n1ncnn1 | 637.2 |
| B-N | O[B]O + C1=N[N]N=N1 | 561.8 |
| O-H | [O]B(O)n1ncnn1 + hydrogen atom ([H]) | 506.6 |
| C-H | OB(O)n1n[c]nn1 + hydrogen atom ([H]) | 504.6 |